# Geometry (computed, gas phase, Å, at the energy minimum)

## COC(=O)[C@]12C[C@](N(C)c3ncno3)(C(C)(C)C)CC[C@H]1CCS2, C17H27N3O3S

Rotational constants (GHz): 0.350, 0.191, 0.158

51
COC(=O)[C@]12C[C@](N(C)c3ncno3)(C(C)(C)C)CC[C@H]1CCS2 C17H27N3O3S
H 1.230 -0.034 3.004
C 1.161 1.516 1.455
H -0.270 3.156 1.695
H -1.458 -4.193 3.249
C -2.175 -2.125 0.897
H -0.673 0.455 -2.220
O -1.436 -2.830 1.766
C -0.640 1.556 -0.371
H 2.576 3.120 1.656
H -2.993 0.014 -0.287
C 2.335 -0.906 -0.392
C 1.833 0.932 -1.770
H 1.947 -1.467 0.445
C -0.310 -0.503 0.903
H 2.385 -1.571 -1.249
H -1.362 1.810 0.406
H 0.688 2.784 3.121
H -2.069 1.476 -1.968
N 1.449 0.222 -0.691
H -0.228 2.481 -0.758
H 2.099 3.029 -4.059
H -3.461 -1.945 -1.600
H 0.353 -1.225 1.367
H -2.931 -3.184 3.165
H -1.857 -2.972 -3.053
H -0.652 1.738 2.680
N 1.380 2.053 -2.285
C 2.178 2.493 0.858
C 0.443 0.700 0.304
H 1.731 3.140 0.105
H -2.680 -4.476 1.978
C -2.722 -1.260 -2.010
C 1.907 0.610 2.443
C -2.173 -0.370 -0.898
H -0.968 -1.462 -3.293
O 2.857 0.408 -2.476
C -1.376 0.800 -1.463
H 2.428 1.240 3.166
H 3.343 -0.559 -0.154
O -3.378 -2.184 0.857
C -2.184 -3.728 2.593
H -0.902 -0.095 1.726
C 0.161 2.342 2.275
N 3.081 1.280 -3.568
H -3.199 -0.662 -2.789
S -0.486 -2.457 -1.156
C -1.299 -1.262 -0.005
C 2.184 2.199 -3.378
H 2.656 -0.011 1.959
C -1.545 -2.046 -2.578
H 3.018 1.971 0.399

## COC(=O)[C@]12C[C@@](N(C)c3ncno3)(C(C)(C)C)CC[C@H]1CCS2, C17H27N3O3S

Rotational constants (GHz): 0.325, 0.201, 0.177

51
COC(=O)[C@]12C[C@@](N(C)c3ncno3)(C(C)(C)C)CC[C@H]1CCS2 C17H27N3O3S
C 1.726 0.232 0.004
H 2.668 0.204 -1.922
C -0.151 4.514 -0.642
H 1.069 0.914 -1.943
N -0.563 1.239 0.171
H -4.593 -0.937 -1.534
H 1.463 -4.579 -1.639
H -1.637 0.232 2.758
H 2.866 -2.388 -2.286
H 1.546 2.186 2.141
O -1.300 -0.106 -2.926
H -0.180 2.331 2.488
H 2.288 -0.617 0.389
H -2.305 0.180 0.666
C 1.661 0.109 -1.511
C -0.183 2.500 -0.145
C 1.066 -1.226 -1.944
H 1.696 -1.570 2.422
C 0.345 0.167 0.682
H -3.759 -1.014 -3.112
H -1.223 -1.387 0.679
C -3.729 -0.611 -2.103
N 1.109 4.205 -0.700
C -1.409 -0.812 -1.957
H -2.548 1.582 -0.380
C -0.712 -0.277 3.015
C 1.949 -2.444 -1.697
C 0.711 1.727 2.667
H 2.660 -0.086 2.437
O 1.097 2.825 -0.361
H -0.547 -0.127 4.083
C -0.265 -1.505 -1.237
H -0.848 -1.346 2.855
H -2.238 1.827 1.332
H 1.084 -3.774 -3.171
H 0.411 -1.961 0.733
H -3.686 0.474 -2.154
H -0.474 5.519 -0.854
H 2.233 -2.517 -0.646
H 1.706 -0.535 3.842
C -0.230 -1.207 0.276
H 0.926 1.770 3.735
H 0.855 -1.182 -3.014
N -1.009 3.512 -0.298
S -0.570 -3.313 -1.480
O -2.592 -1.127 -1.403
C 0.504 0.267 2.254
C -1.998 1.197 0.474
H 2.275 1.121 0.295
C 1.718 -0.530 2.752
C 1.114 -3.653 -2.089

## OB(O)[C@](O)(Cl)c1ccccc1, C7H8BClO3

Rotational constants (GHz): 1.297, 0.573, 0.553

20
OB(O)[C@](O)(Cl)c1ccccc1 C7H8BClO3
H 0.988 -2.529 -0.044
H -3.148 1.487 0.230
H -0.709 -0.019 3.408
C -0.269 -0.291 0.055
O 1.551 -1.828 -0.389
B 1.719 0.275 -1.556
C -2.035 0.792 1.930
H 0.863 -0.951 1.756
C -1.398 0.413 -0.366
C -2.274 0.948 0.567
C -0.908 0.102 2.353
H 1.854 2.021 -2.365
H 3.255 -0.847 -1.290
O 1.191 1.444 -1.980
C 0.741 -0.828 -0.931
H -2.722 1.207 2.653
C -0.024 -0.433 1.421
H -1.587 0.536 -1.421
O 3.046 0.022 -1.645
Cl -0.135 -1.523 -2.385

## O=C(Nc1cnccc1C(=O)O)OB(O)c1nnn[nH]1, C8H7BN6O5

Rotational constants (GHz): 0.676, 0.179, 0.142

27
O=C(Nc1cnccc1C(=O)O)OB(O)c1nnn[nH]1 C8H7BN6O5
N -3.892 3.311 -2.432
N -2.605 3.415 -2.510
C 1.222 0.450 -0.630
C 2.465 -0.919 0.906
C 1.229 -0.592 0.315
N 2.311 1.129 -0.977
H 4.335 1.391 -0.712
O 3.828 -2.095 2.423
H -3.653 -1.091 0.400
O -3.914 -0.303 -0.107
H 4.551 -0.424 0.976
O 1.723 -2.790 2.214
H 0.300 -2.130 1.280
C 2.600 -2.017 1.893
H 3.808 -2.840 3.037
C 3.595 -0.192 0.535
C -1.224 -1.134 0.483
O -2.068 -1.890 0.921
H -5.073 1.917 -1.516
N 0.100 -1.336 0.680
B -2.818 0.350 -0.507
H 0.310 0.747 -1.119
C -2.965 1.646 -1.353
N -4.132 2.211 -1.713
N -1.998 2.398 -1.851
O -1.510 -0.028 -0.232
C 3.474 0.816 -0.402

## FC(F)(F)CBBr, C2H3BBrF3

Rotational constants (GHz): 5.159, 0.575, 0.571

10
FC(F)(F)CBBr C2H3BBrF3
H 0.082 1.443 0.382
F -1.200 -1.267 -0.912
C -1.197 -0.142 -0.184
C 0.154 0.509 -0.179
F -2.140 0.658 -0.694
Br 3.047 0.344 0.509
H 0.403 0.790 -1.204
H 1.146 -1.483 0.814
F -1.590 -0.472 1.054
B 1.296 -0.380 0.415